Computed reaction energies (gas phase, 298.15 K, ±3 kJ/mol)

reaction: type, heat of reaction (kJ/mol)
CC(C)C1CN(C(F)(F)F)C(=O)C1Cl + hydrogen chloride (Cl) = CC(C)C1CC(=O)N(C(F)(F)F)C1 + chlorine (ClCl): reverse of the chlorination of a saturated carbon, 109.7
CC(C)(Cl)C1CC(=O)N(C(F)(F)F)C1 + hydrogen chloride (Cl) = CC(C)C1CC(=O)N(C(F)(F)F)C1 + chlorine (ClCl): reverse of the chlorination of a saturated carbon, 136.2
ethane (CC) + CCC1CC(=O)N(C(F)(F)F)C1 = CC(C)C1CC(=O)N(C(F)(F)F)C1 + methane (C): reverse of the exchange of groups with methane, -18.7
CC1CC(=O)N(C(F)(F)F)C1 + propane (CCC) = CC(C)C1CC(=O)N(C(F)(F)F)C1 + methane (C): reverse of the exchange of groups with methane, -19.2
CC(=O)OCN + O=[N+]([O-])CO = NCOC(=O)C(O)[N+](=O)[O-] + methane (C): reverse of the exchange of groups with methane, -3.2
NCOC(=O)C(O)(Cl)[N+](=O)[O-] + hydrogen chloride (Cl) = NCOC(=O)C(O)[N+](=O)[O-] + chlorine (ClCl): reverse of the chlorination of a saturated carbon, 102.4
NC(Cl)OC(=O)C(O)[N+](=O)[O-] + hydrogen chloride (Cl) = NCOC(=O)C(O)[N+](=O)[O-] + chlorine (ClCl): reverse of the chlorination of a saturated carbon, 116.8
NCOC(=O)C(=O)[N+](=O)[O-] + hydrogen ([H][H]) = NCOC(=O)C(O)[N+](=O)[O-]: reverse of the loss of hydrogen from the alcohol, -121.8